## Reaction enthalpies from bond strengths, calculated (gas phase, 298.15 K, bond dissociation enthalpies in kcal/mol, machine-learned potential, ±0.5 kcal/mol)

CSCOS(=O)(=O)O + F -> O=S(=O)(O)OCF + CS: ΔH 10.2 kcal/mol
  broken: C-S in CSCOS(=O)(=O)O 76.8, F-H in F 136.3
  formed: C-F in O=S(=O)(O)OCF 116.8, S-H in CS 86.1

CC(C)C1C2C(O)C12 + Br -> CC(C)Br + OC1C2CC12: ΔH 4.6 kcal/mol
  broken: C-C in CC(C)C1C2C(O)C12 90.1, Br-H in Br 87.2
  formed: C-Br in CC(C)Br 71.2, C-H in OC1C2CC12 101.5

Nc1ccc(O)nc1 + CCl -> Cc1ccc(O)nc1 + NCl: ΔH 20.9 kcal/mol
  broken: C-N in Nc1ccc(O)nc1 103.6, C-Cl in CCl 83.6
  formed: C-C in Cc1ccc(O)nc1 105.0, N-Cl in NCl 61.3

c1nncc2c1CCN2 + Cl -> Clc1nncc2c1CCN2 + [H][H]: ΔH 13.4 kcal/mol
  broken: C-H in c1nncc2c1CCN2 108.8, Cl-H in Cl 103.0
  formed: C-Cl in Clc1nncc2c1CCN2 94.3, H-H in [H][H] 104.1

NCN1CCN(N)CC1 + Cl -> NC(Cl)N1CCN(N)CC1 + [H][H]: ΔH 8.0 kcal/mol
  broken: C-H in NCN1CCN(N)CC1 92.6, Cl-H in Cl 103.0
  formed: C-Cl in NC(Cl)N1CCN(N)CC1 83.5, H-H in [H][H] 104.1

COC1CC1NO + Br -> COC1C(Br)C1NO + [H][H]: ΔH 16.5 kcal/mol
  broken: C-H in COC1CC1NO 109.2, Br-H in Br 87.2
  formed: C-Br in COC1C(Br)C1NO 75.8, H-H in [H][H] 104.1